**Reaction thermochemistry (computed, isolated molecules, 298.15 K, ±0.02 eV)**

reaction: type, ΔH (eV), Gibbs energy of reaction (eV)
C=CCC=NCC=C + [H][H] (hydrogen) = C=CCN=CCCC: hydrogenation of the C=C bond, -1.330, -0.939
C=CCC=NCC=C + C (methane) = C=C (ethylene) + C=CCN=CCC: exchange of groups with methane, 0.190, 0.164